# Proton affinities of C[Si](C)(C)COC(=O)CCC#N, calculated (gas phase, 298.15 K, machine-learned potential, ±0.5 kcal/mol)

| ion formed | atom | proton affinity (kcal/mol) |
| --- | --- | --- |
| C[Si](C)(C)COC(=[OH+])CCC#N | O | 201.0 |
| C[Si](C)(C)COC(=O)CCC#[NH+] | N | 196.8 |
| C[Si](C)(C)C[OH+]C(=O)CCC#N | O | 185.9 |